Conformers of NC[C@@H]1CCN(Br)C(=O)C1, calculated (isolated molecules, atoms numbered as in the SMILES, hydrogens last, from a machine-learned potential, ±0.4 kJ/mol)

conformer: shape | energy above the lowest (kJ/mol)
1: H11-N1-C2-C3 170°; N1-C2-C3-C4 -63° | 0.0
2: H11-N1-C2-C3 -80°; N1-C2-C3-C4 59° | 2.4
3: H11-N1-C2-C3 56°; N1-C2-C3-C4 -178° | 3.3
4: H11-N1-C2-C3 63°; N1-C2-C3-C4 60° | 5.4
5: H11-N1-C2-C3 -162°; N1-C2-C3-C4 64° | 12.5